Bonds broken and formed, calculated (isolated molecules, 298.15 K, bond dissociation enthalpies in kcal/mol, ±0.6 kcal/mol)

CC(N)(C#N)c1ccc([N+](=O)[O-])cc1 + chloromethane (CCl) -> methylamine (CN) + CC(Cl)(C#N)c1ccc([N+](=O)[O-])cc1; broken N-C in CC(N)(C#N)c1ccc([N+](=O)[O-])cc1 68.1, C-Cl in chloromethane (CCl) 83.6; formed N-C in methylamine (CN) 84.2, C-Cl in CC(Cl)(C#N)c1ccc([N+](=O)[O-])cc1 59.9; ΔH 151.7 - 144.1 = 7.6 kcal/mol

CC(N)(C#N)c1cccs1 + hydrogen chloride (Cl) -> NCl + CC(C#N)c1cccs1; broken N-C in CC(N)(C#N)c1cccs1 65.4, Cl-H in hydrogen chloride (Cl) 103.0; formed N-Cl in NCl 61.3, C-H in CC(C#N)c1cccs1 77.0; ΔH 168.4 - 138.3 = 30.1 kcal/mol